Reaction thermochemistry, computed (isolated molecules, 298.15 K, machine-learned potential, ±0.6 kcal/mol)

reaction: ΔH (kcal/mol) | ΔG (kcal/mol) | log10 K
CCC1C2CCCC12 + [H][H] (hydrogen) = CCC1CCCCC1 (ethylcyclohexane): -37.7 | -29.0 | 21.3
CCC1C2CCCC12 + ClCl (chlorine) = CC(Cl)C1C2CCCC21 + Cl (hydrogen chloride): -32.4 | -31.8 | 23.3
CCC1C2CCCC12 + ClCl (chlorine) = CCC1(Cl)C2CCCC21 + Cl (hydrogen chloride): -29.7 | -28.9 | 21.2
CCC1C2CCCC12 + [H][H] (hydrogen) = CCCC1CCCC1: -31.9 | -24.8 | 18.2
CCC1C2CCCC12 + C (methane) = CC (ethane) + CC1C2CCCC12: 2.9 | 2.2 | -1.6